# Electron affinities of radicals (calculated, gas phase, 298.15 K, from a machine-learned potential, ±2 kJ/mol)

radical	anion	electron affinity (kJ/mol)
CC(C)(C)CC#C[CH]S(C)(=O)=O	CC(C)(C)CC#C[CH-]S(C)(=O)=O	218.8
[CH2]S(=O)(=O)CC#CCC(C)(C)C	[CH2-]S(=O)(=O)CC#CCC(C)(C)C	235.3